Bond lengths and angles (calculated, gas phase, atoms numbered as in the SMILES, hydrogens last)

CN(C)c1cccc(Br)c1Cl:

bond      length (Å)
C1-N2     1.459
N2-C3     1.449
N2-C4     1.407
C4:C5     1.396
C5:C6     1.389
C6:C7     1.384
C7:C8     1.391
C8-Br9    1.883
C8:C10    1.392
C10-Cl11  1.721
C10:C4    1.411

angle        value (degrees)
C1-N2-C3     110.7
C1-N2-C4     114.4
C3-N2-C4     115.7
N2-C4-C5     122.3
N2-C4-C10    119.7
C5-C4-C10    118.0
C4-C5-C6     121.3
C5-C6-C7     120.5
C6-C7-C8     119.0
C7-C8-Br9    117.9
C7-C8-C10    121.0
Br9-C8-C10   121.0
C8-C10-Cl11  120.2
C8-C10-C4    120.1

CN(C)c1cccc(C#N)c1S(C)(=O)=O:

bond     length (Å)
C1-N2    1.464
N2-C3    1.456
N2-C4    1.422
C4:C5    1.396
C5:C6    1.387
C6:C7    1.384
C7:C8    1.399
C8-C9    1.440
C9#N10   1.158
C8:C11   1.404
C11-S12  1.790
S12-C13  1.764
S12=O14  1.430
S12=O15  1.431
C11:C4   1.407

angle       value (degrees)
C1-N2-C3    110.5
C1-N2-C4    112.3
C3-N2-C4    114.3
N2-C4-C5    121.1
N2-C4-C11   119.8
C5-C4-C11   119.1
C4-C5-C6    121.1
C5-C6-C7    120.0
C6-C7-C8    120.2
C7-C8-C9    114.6
C7-C8-C11   120.0
C9-C8-C11   125.5
C8-C9-N10   169.6
C8-C11-S12  120.1

CN(C)c1cccc(C(=O)O)c1Br:

bond      length (Å)
C1-N2     1.459
N2-C3     1.449
N2-C4     1.407
C4:C5     1.398
C5:C6     1.388
C6:C7     1.383
C7:C8     1.396
C8-C9     1.490
C9=O10    1.201
C9-O11    1.352
C8:C12    1.396
C12-Br13  1.886
C12:C4    1.408

angle      value (degrees)
C1-N2-C3   110.7
C1-N2-C4   114.4
C3-N2-C4   115.9
N2-C4-C5   121.8
N2-C4-C12  120.3
C5-C4-C12  117.8
C4-C5-C6   121.5
C5-C6-C7   120.0
C6-C7-C8   120.0
C7-C8-C9   117.7
C7-C8-C12  119.8
C9-C8-C12  122.5
C8-C9-O10  126.0
C8-C9-O11  111.5